Bond dissociation enthalpies, calculated (isolated molecules, 298.15 K, ±0.5 kcal/mol)

**NC(=O)c1cccc2ccc(N)cc12**

| bond | radicals formed | bond dissociation enthalpy (kcal/mol) |
| --- | --- | --- |
| C-N | amino radical, [NH2] + Nc1ccc2cccc([C]=O)c2c1 | 96.1 |
| C-C | N[C]=O + Nc1ccc2ccc[c]c2c1 | 99.9 |
| C-N | NC(=O)c1cccc2cc[c]cc12 + amino radical, [NH2] | 105.1 |
| N-H | [NH]C(=O)c1cccc2ccc(N)cc12 + hydrogen atom, [H] | 110.2 |
| C-H | NC(=O)c1[c]ccc2ccc(N)cc12 + hydrogen atom, [H] | 111.0 |
| C-H | NC(=O)c1c[c]cc2ccc(N)cc12 + hydrogen atom, [H] | 113.2 |
| C-H | NC(=O)c1cc[c]c2ccc(N)cc12 + hydrogen atom, [H] | 112.8 |
| C-H | NC(=O)c1cccc2[c]cc(N)cc12 + hydrogen atom, [H] | 113.0 |
| C-H | NC(=O)c1cccc2c[c]c(N)cc12 + hydrogen atom, [H] | 113.1 |
| N-H | [NH]c1ccc2cccc(C(N)=O)c2c1 + hydrogen atom, [H] | 90.3 |
| C-H | NC(=O)c1cccc2ccc(N)[c]c12 + hydrogen atom, [H] | 112.5 |

**CN(C)COC(=N)Cc1ccco1**

| bond | radicals formed | bond dissociation enthalpy (kcal/mol) |
| --- | --- | --- |
| C-N | methyl radical, [CH3] + C[N]COC(=N)Cc1ccco1 | 81.4 |
| C-N | C[N]C + [CH2]OC(=N)Cc1ccco1 | 83.5 |
| C-O | [CH2]N(C)C + N=C([O])Cc1ccco1 | 78.0 |
| C-O | CN(C)C[O] + N=[C]Cc1ccco1 | 99.6 |
| C-C | CN(C)CO[C]=N + [CH2]c1ccco1 | 77.5 |
| C-C | [CH2]C(=N)OCN(C)C + [c]1ccco1 | 106.3 |
| C-H | [CH2]N(C)COC(=N)Cc1ccco1 + hydrogen atom, [H] | 95.3 |
| C-H | CN(C)[CH]OC(=N)Cc1ccco1 + hydrogen atom, [H] | 96.3 |
| N-H | CN(C)COC(=[N])Cc1ccco1 + hydrogen atom, [H] | 99.7 |
| C-H | CN(C)COC(=N)[CH]c1ccco1 + hydrogen atom, [H] | 83.3 |
| C-H | CN(C)COC(=N)Cc1[c]cco1 + hydrogen atom, [H] | 120.0 |
| C-H | CN(C)COC(=N)Cc1c[c]co1 + hydrogen atom, [H] | 120.0 |
| C-H | CN(C)COC(=N)Cc1cc[c]o1 + hydrogen atom, [H] | 119.9 |

**CCCC(CCOC(C)=O)C(C)(C)C**

| bond | radicals formed | bond dissociation enthalpy (kcal/mol) |
| --- | --- | --- |
| C-C | methyl radical, [CH3] + [CH2]CC(CCOC(C)=O)C(C)(C)C | 88.2 |
| C-C | ethyl radical, [CH2]C + [CH2]C(CCOC(C)=O)C(C)(C)C | 85.3 |
| C-C | [CH2]CC + CC(=O)OCC[CH]C(C)(C)C | 83.9 |
| C-C | CCC[CH]C(C)(C)C + [CH2]COC(C)=O | 85.0 |
| C-C | [CH2]C(CCC)C(C)(C)C + [CH2]OC(C)=O | 86.6 |
| C-O | [CH2]CC(CCC)C(C)(C)C + CC([O])=O | 89.3 |
| C-O | CCCC(CC[O])C(C)(C)C + acetyl radical, C[C]=O | 99.6 |
| C-C | CCCC(CCO[C]=O)C(C)(C)C + methyl radical, [CH3] | 93.9 |
| C-C | CCC[CH]CCOC(C)=O + tert-butyl radical, C[C](C)C | 80.5 |
| C-C | CCCC(CCOC(C)=O)[C](C)C + methyl radical, [CH3] | 84.5 |
| C-H | [CH2]CCC(CCOC(C)=O)C(C)(C)C + hydrogen atom, [H] | 101.5 |
| C-H | C[CH]CC(CCOC(C)=O)C(C)(C)C + hydrogen atom, [H] | 97.5 |
| C-H | CC[CH]C(CCOC(C)=O)C(C)(C)C + hydrogen atom, [H] | 95.6 |
| C-H | CCC[C](CCOC(C)=O)C(C)(C)C + hydrogen atom, [H] | 94.7 |
| C-H | CCCC([CH]COC(C)=O)C(C)(C)C + hydrogen atom, [H] | 96.7 |
| C-H | CCCC(C[CH]OC(C)=O)C(C)(C)C + hydrogen atom, [H] | 97.6 |
| C-H | [CH2]C(=O)OCCC(CCC)C(C)(C)C + hydrogen atom, [H] | 98.4 |
| C-H | [CH2]C(C)(C)C(CCC)CCOC(C)=O + hydrogen atom, [H] | 100.6 |

**CC(=O)N1CCOC(C(F)(F)F)C1**

| bond | radicals formed | bond dissociation enthalpy (kcal/mol) |
| --- | --- | --- |
| C-C | methyl radical, [CH3] + O=[C]N1CCOC(C(F)(F)F)C1 | 87.0 |
| C-N | acetyl radical, C[C]=O + FC(F)(F)C1C[N]CCO1 | 90.6 |
| C-C | CC(=O)N1C[CH]OCC1 + F[C](F)F | 95.8 |
| C-F | CC(=O)N1CCOC([C](F)F)C1 + fluorine atom, [F] | 127.3 |
| C-H | [CH2]C(=O)N1CCOC(C(F)(F)F)C1 + hydrogen atom, [H] | 99.3 |
| C-H | CC(=O)N1[CH]COC(C(F)(F)F)C1 + hydrogen atom, [H] | 93.7 |
| C-H | CC(=O)N1C[CH]OC(C(F)(F)F)C1 + hydrogen atom, [H] | 98.0 |
| C-H | CC(=O)N1CCO[C](C(F)(F)F)C1 + hydrogen atom, [H] | 96.5 |
| C-H | CC(=O)N1[CH]C(C(F)(F)F)OCC1 + hydrogen atom, [H] | 94.8 |

**O=C(O)c1cccnc1Cl**

| bond | radicals formed | bond dissociation enthalpy (kcal/mol) |
| --- | --- | --- |
| C-O | O=[C]c1cccnc1Cl + hydroxyl radical, [OH] | 106.6 |
| C-C | O=[C]O + Clc1[c]cccn1 | 102.2 |
| C-Cl | O=C(O)c1[c]nccc1 + chlorine atom, [Cl] | 88.2 |
| O-H | [O]C(=O)c1cccnc1Cl + hydrogen atom, [H] | 107.7 |
| C-H | O=C(O)c1[c]ccnc1Cl + hydrogen atom, [H] | 113.3 |
| C-H | O=C(O)c1c[c]cnc1Cl + hydrogen atom, [H] | 114.5 |
| C-H | O=C(O)c1cc[c]nc1Cl + hydrogen atom, [H] | 108.2 |

**C=CCN=CCCO**

| bond | radicals formed | bond dissociation enthalpy (kcal/mol) |
| --- | --- | --- |
| C-C | vinyl radical, [CH]=C + [CH2]N=CCCO | 89.2 |
| C-N | allyl radical, [CH2]C=C + [N]=CCCO | 61.9 |
| C-C | [CH]=NCC=C + [CH2]CO | 93.7 |
| C-C | [CH2]C=NCC=C + [CH2]O | 78.9 |
| C-O | [CH2]CC=NCC=C + hydroxyl radical, [OH] | 97.4 |
| C-H | [CH]=CCN=CCCO + hydrogen atom, [H] | 111.7 |
| C-H | C=[C]CN=CCCO + hydrogen atom, [H] | 108.9 |
| C-H | C=C[CH]N=CCCO + hydrogen atom, [H] | 76.7 |
| C-H | C=CCN=[C]CCO + hydrogen atom, [H] | 97.3 |
| C-H | C=CCN=C[CH]CO + hydrogen atom, [H] | 89.4 |
| C-H | C=CCN=CC[CH]O + hydrogen atom, [H] | 94.8 |
| O-H | C=CCN=CCC[O] + hydrogen atom, [H] | 108.5 |

**C[Si](C)(C)C1NC(=O)NC1=O**

| bond | radicals formed | bond dissociation enthalpy (kcal/mol) |
| --- | --- | --- |
| C-Si | methyl radical, [CH3] + C[Si](C)C1NC(=O)NC1=O | 93.0 |
| C-Si | C[Si](C)C + O=C1[CH]NC(=O)N1 | 77.4 |
| C-H | [CH2][Si](C)(C)C1NC(=O)NC1=O + hydrogen atom, [H] | 101.5 |
| C-H | C[Si](C)(C)[C]1NC(=O)NC1=O + hydrogen atom, [H] | 80.3 |
| N-H | C[Si](C)(C)C1[N]C(=O)NC1=O + hydrogen atom, [H] | 100.1 |
| N-H | C[Si](C)(C)C1NC(=O)[N]C1=O + hydrogen atom, [H] | 119.5 |

**C#Cc1ccc(C2CC2)nc1**

| bond | radicals formed | bond dissociation enthalpy (kcal/mol) |
| --- | --- | --- |
| C-C | [C]#C + [c]1ccc(C2CC2)nc1 | 140.7 |
| C-C | C#Cc1cc[c]nc1 + [CH]1CC1 | 111.7 |
| C-H | [C]#Cc1ccc(C2CC2)nc1 + hydrogen atom, [H] | 130.2 |
| C-H | C#Cc1[c]cc(C2CC2)nc1 + hydrogen atom, [H] | 113.2 |
| C-H | C#Cc1c[c]c(C2CC2)nc1 + hydrogen atom, [H] | 113.0 |
| C-H | C#Cc1ccc([C]2CC2)nc1 + hydrogen atom, [H] | 100.3 |
| C-H | C#Cc1ccc(C2[CH]C2)nc1 + hydrogen atom, [H] | 108.9 |
| C-H | C#Cc1[c]nc(C2CC2)cc1 + hydrogen atom, [H] | 107.9 |